**Torsional profiles of CP(C)c1cc(O)n[nH]1 (calculated, isolated molecules, the rest relaxed at each angle, atoms numbered as in the SMILES, hydrogens last, ±0.1 kcal/mol)**

C1-P2-C4-C5 angle (degrees): torsional energy (kcal/mol)
0: 0.9
15: 0.5
30: 0.2
45: 0.0
60: 0.0
75: 0.2
90: 0.6
105: 1.0
120: 1.3
135: 1.3
150: 1.3
165: 1.4
180: 1.6
195: 1.4
210: 1.3
225: 1.3
240: 1.3
255: 1.0
270: 0.6
285: 0.2
300: 0.0
315: 0.0
330: 0.2
345: 0.5